Reaction thermochemistry, calculated (isolated molecules, 298.15 K, ±3 kJ/mol)

{"reaction": "Cc1ccc(CNC(=O)COC(F)(F)F)cc1 + C (methane) → CNC(=O)COC(F)(F)F + Cc1ccc(C)cc1", "heat_of_reaction_kj_per_mol": 17.5}
{"reaction": "Cc1ccc(CNC(=O)COC(F)(F)F)cc1 + ClCl (chlorine) → Cc1ccc(C(Cl)NC(=O)COC(F)(F)F)cc1 + Cl (hydrogen chloride)", "heat_of_reaction_kj_per_mol": -122.2}
{"reaction": "Cc1ccc(CNC(=O)COC(F)(F)F)cc1 + O (water) → Cc1ccc(CN)cc1 + O=C(O)COC(F)(F)F", "heat_of_reaction_kj_per_mol": 45.8}
{"reaction": "Cc1ccc(CNC(=O)COC(F)(F)F)cc1 + O[N+](=O)[O-] (nitric acid) → Cc1ccc(CNC(=O)COC(F)(F)F)cc1[N+](=O)[O-] + O (water)", "heat_of_reaction_kj_per_mol": -119.9}
{"reaction": "Cc1ccc(CNC(=O)COC(F)(F)F)cc1 + ClCl (chlorine) → O=C(COC(F)(F)F)NCc1ccc(CCl)cc1 + Cl (hydrogen chloride)", "heat_of_reaction_kj_per_mol": -113.6}
{"reaction": "Cc1ccc(CNC(=O)COC(F)(F)F)cc1 + C (methane) → CC(=O)NCc1ccc(C)cc1 + COC(F)(F)F", "heat_of_reaction_kj_per_mol": 13.7}
{"reaction": "Cc1ccc(CNC(=O)COC(F)(F)F)cc1 + O[N+](=O)[O-] (nitric acid) → Cc1ccc(CNC(=O)COC(F)(F)F)c([N+](=O)[O-])c1 + O (water)", "heat_of_reaction_kj_per_mol": -125.6}
{"reaction": "Cc1ccc(CNC(=O)COC(F)(F)F)cc1 + ClCl (chlorine) → Cc1ccc(CNC(=O)COC(F)(F)F)cc1Cl + Cl (hydrogen chloride)", "heat_of_reaction_kj_per_mol": -126.5}
{"reaction": "N#CCC(=O)NCC(F)(F)F + O (water) → N#CCC(=O)O + NCC(F)(F)F", "heat_of_reaction_kj_per_mol": 27.0}
{"reaction": "N#CCC(=O)NCC(F)(F)F + ClCl (chlorine) → N#CCC(=O)NC(Cl)C(F)(F)F + Cl (hydrogen chloride)", "heat_of_reaction_kj_per_mol": -104.4}
{"reaction": "N#CCC(=O)NCC(F)(F)F + O (water) → NC(=O)CC(=O)NCC(F)(F)F", "heat_of_reaction_kj_per_mol": -88.1}
{"reaction": "N#CCC(=O)NCC(F)(F)F + ClCl (chlorine) → N#CC(Cl)C(=O)NCC(F)(F)F + Cl (hydrogen chloride)", "heat_of_reaction_kj_per_mol": -81.6}
{"reaction": "N#CCC(=O)NCC(F)(F)F + C (methane) → C#N (hydrogen cyanide) + CCC(=O)NCC(F)(F)F", "heat_of_reaction_kj_per_mol": 31.1}
{"reaction": "N#CCC(=O)NCC(F)(F)F + C (methane) → CCNC(=O)CC#N + FC(F)F (fluoroform)", "heat_of_reaction_kj_per_mol": 24.6}
{"reaction": "N#CCC(=O)NCC1CC1 + ClCl (chlorine) → N#CCC(=O)NCC1(Cl)CC1 + Cl (hydrogen chloride)", "heat_of_reaction_kj_per_mol": -127.9}
{"reaction": "N#CCC(=O)NCC1CC1 + ClCl (chlorine) → N#CCC(=O)NCC1CC1Cl + Cl (hydrogen chloride)", "heat_of_reaction_kj_per_mol": -118.5}
{"reaction": "N#CCC(=O)NCC1CC1 + [H][H] (hydrogen) → CCCCNC(=O)CC#N", "heat_of_reaction_kj_per_mol": -150.8}
{"reaction": "N#CCC(=O)NCC1CC1 + [H][H] (hydrogen) → CC(C)CNC(=O)CC#N", "heat_of_reaction_kj_per_mol": -159.4}
{"reaction": "N#CCC(=O)NCC1CC1 + C (methane) → CC1CC1 (methylcyclopropane) + CNC(=O)CC#N", "heat_of_reaction_kj_per_mol": 21.5}
{"reaction": "N#CCC(=O)NCC1CC1 + C (methane) → CCC#N + O=CNCC1CC1", "heat_of_reaction_kj_per_mol": 31.5}
{"reaction": "N#CCC(=O)NCC1CC1 + O (water) → NC(=O)CC(=O)NCC1CC1", "heat_of_reaction_kj_per_mol": -83.6}
{"reaction": "N#CCC(=O)NCC1CC1 + O (water) → N#CCC(=O)O + NCC1CC1 (aminomethylcyclopropane)", "heat_of_reaction_kj_per_mol": 44.9}
{"reaction": "N#CCC(=O)NCC1CCC1 + O (water) → NC(=O)CC(=O)NCC1CCC1", "heat_of_reaction_kj_per_mol": -84.2}
{"reaction": "N#CCC(=O)NCC1CCC1 + C (methane) → CCC#N + O=CNCC1CCC1", "heat_of_reaction_kj_per_mol": 31.6}
{"reaction": "N#CCC(=O)NCC1CCC1 + ClCl (chlorine) → N#CCC(=O)NC(Cl)C1CCC1 + Cl (hydrogen chloride)", "heat_of_reaction_kj_per_mol": -131.9}
{"reaction": "N#CCC(=O)NCC1CCC1 + [H][H] (hydrogen) → CCC(C)CNC(=O)CC#N", "heat_of_reaction_kj_per_mol": -147.8}
{"reaction": "N#CCC(=O)NCC1CCC1 + [H][H] (hydrogen) → CCCCCNC(=O)CC#N", "heat_of_reaction_kj_per_mol": -138.1}
{"reaction": "N#CCC(=O)NCC1CCC1 + O (water) → N#CCC(=O)O + NCC1CCC1 (aminomethylcyclobutane)", "heat_of_reaction_kj_per_mol": 45.7}
{"reaction": "N#CCC(=O)NCC1CCC1 + C (methane) → C#N (hydrogen cyanide) + CCC(=O)NCC1CCC1", "heat_of_reaction_kj_per_mol": 38.0}
{"reaction": "N#CCC(=O)NCC1CCC1 + ClCl (chlorine) → N#CC(Cl)C(=O)NCC1CCC1 + Cl (hydrogen chloride)", "heat_of_reaction_kj_per_mol": -84.8}